Calculated bonds broken and formed (gas phase, 298.15 K, bond dissociation enthalpies in kcal/mol, machine-learned potential, ±0.6 kcal/mol)

CCc1cccc(CCCO)c1 + hydrogen fluoride (F) -> OCCCc1cccc(F)c1 + ethane (CC)
Broken: C-C in CCc1cccc(CCCO)c1 102.0, F-H in hydrogen fluoride (F) 136.3
Formed: C-F in OCCCc1cccc(F)c1 126.5, C-H in ethane (CC) 101.0
ΔH = 238.3 - 227.5 = 10.8 kcal/mol

COC(S)(Cc1ccc(F)cc1)OC + hydrogen sulfide (S) -> COC(S)(CS)OC + fluorobenzene (Fc1ccccc1)
Broken: C-C in COC(S)(Cc1ccc(F)cc1)OC 103.8, S-H in hydrogen sulfide (S) 90.9
Formed: C-S in COC(S)(CS)OC 74.2, C-H in fluorobenzene (Fc1ccccc1) 113.7
ΔH = 194.7 - 187.9 = 6.8 kcal/mol